Acidities of CC(=O)Oc1ccc(CC(=O)O)cc1, calculated (isolated molecules, 298.15 K, machine-learned potential, ±2 kJ/mol)

| ion formed | atom | deprotonation enthalpy (kJ/mol) |
| --- | --- | --- |
| CC(=O)Oc1ccc(CC(=O)[O-])cc1 | O | 1416 |
| CC(=O)Oc1ccc([CH-]C(=O)O)cc1 | C | 1455 |
| [CH2-]C(=O)Oc1ccc(CC(=O)O)cc1 | C | 1492 |